Distorted molecules, calculated positions (Å), relaxed positions (Å), forces (kcal/mol/Å, ±0.2) and work on the way back, half of force times distance (kcal/mol). Atoms in the order of the SMILES, hydrogens last

CC(=O)OC/C=C\C1CCC1

atom x y z x0 y0 z0 Fx Fy Fz work
C1 -2.042 -3.114 -1.422 -2.042 -3.114 -1.422 -0.6 0.1 -1.6 0.0
C2 -1.023 -2.273 -0.713 -1.023 -2.273 -0.713 -5.7 -5.0 1.4 0.0
O3 -0.241 -1.527 -1.246 -0.241 -1.527 -1.246 1.9 0.5 -1.1 0.0
O4 -1.093 -2.459 0.618 -1.093 -2.459 0.618 29.2 11.6 -6.0 0.0
C5 -0.096 -1.618 1.347 -0.211 -1.628 1.407 -199.6 -17.7 125.2 15.3
C6 -0.835 -0.294 1.654 -0.835 -0.294 1.654 33.8 -9.4 -17.8 0.0
C7 -0.397 0.876 1.176 -0.397 0.876 1.176 -4.3 2.5 2.5 0.0
C8 0.770 1.123 0.295 0.770 1.123 0.295 -0.4 1.0 0.1 0.0
C9 0.517 1.875 -1.037 0.517 1.875 -1.037 0.1 -0.2 0.5 0.0
C10 1.863 2.600 -0.832 1.863 2.600 -0.832 0.0 0.5 0.2 0.0
C11 1.754 2.262 0.670 1.754 2.262 0.670 0.3 -0.7 -0.8 0.0
H12 -3.038 -2.776 -1.146 -3.038 -2.776 -1.146 -0.5 0.0 0.0 0.0
H13 -1.947 -4.153 -1.113 -1.947 -4.153 -1.113 0.1 0.5 -0.1 0.0
H14 -1.904 -3.022 -2.493 -1.904 -3.022 -2.493 -0.2 -0.1 0.3 0.0
H15 -0.094 -2.181 2.337 -0.094 -2.181 2.337 15.2 14.5 -30.3 0.0
H16 0.747 -1.551 0.905 0.747 -1.551 0.905 127.7 8.7 -71.1 0.0
H17 -1.728 -0.306 2.267 -1.728 -0.306 2.267 2.9 -8.3 -0.5 0.0
H18 -0.965 1.765 1.440 -0.965 1.765 1.440 -0.3 1.3 -0.6 0.0
H19 1.319 0.209 0.081 1.319 0.209 0.081 0.2 0.2 -0.2 0.0
H20 0.375 1.263 -1.924 0.375 1.263 -1.924 -0.1 0.0 -0.3 0.0
H21 -0.322 2.565 -0.933 -0.322 2.565 -0.933 0.3 -0.2 0.0 0.0
H22 1.929 3.648 -1.114 1.929 3.648 -1.114 0.0 -0.1 -0.1 0.0
H23 2.680 2.053 -1.301 2.680 2.053 -1.301 0.1 -0.1 0.0 0.0
H24 1.233 3.052 1.211 1.233 3.052 1.211 -0.2 0.2 0.3 0.0
H25 2.658 1.992 1.213 2.658 1.992 1.213 0.1 0.1 0.1 0.0

Sum of the work: 15.3 kcal/mol. Energy above the relaxed shape: 14.1 kcal/mol

O=C(O)CC/N=C/[C@@H]1CO1

atom x y z x0 y0 z0 Fx Fy Fz work
O1 2.111 0.014 -0.252 2.096 -0.005 -0.235 2.7 -17.0 -23.7 -0.1
C2 2.004 0.517 0.819 2.005 0.524 0.842 12.9 15.1 27.7 0.4
O3 2.764 0.180 1.892 2.772 0.168 1.892 -4.3 -1.1 -7.2 0.0
C4 1.123 1.647 1.166 1.074 1.653 1.191 -47.5 23.2 42.7 1.8
C5 -0.059 1.815 0.228 -0.050 1.798 0.181 36.9 -32.1 -52.9 1.7
N6 -0.951 0.683 0.325 -0.962 0.674 0.312 -4.8 -28.8 -31.1 0.4
C7 -1.048 -0.090 -0.712 -1.050 -0.104 -0.684 -18.9 -2.2 48.4 0.7
C8 -1.947 -1.314 -0.620 -1.909 -1.301 -0.630 63.1 19.4 -32.6 1.5
C9 -1.485 -2.535 -1.340 -1.492 -2.516 -1.336 21.4 15.2 1.8 0.1
O10 -2.480 -1.700 -1.855 -2.504 -1.675 -1.878 -30.0 1.8 -18.7 0.6
H11 3.365 -0.498 1.574 3.355 -0.533 1.576 5.4 -6.2 0.3 0.1
H12 0.659 1.483 2.192 0.679 1.487 2.191 21.0 1.2 -23.5 0.2
H13 1.681 2.597 1.239 1.676 2.563 1.229 1.0 -12.0 -2.5 0.2
H14 -0.626 2.669 0.425 -0.606 2.707 0.410 -14.5 33.7 13.4 0.4
H15 0.359 1.904 -0.821 0.362 1.881 -0.829 -10.3 0.8 19.0 -0.1
H16 -0.508 0.041 -1.649 -0.500 0.051 -1.616 1.2 3.6 -0.9 0.0
H17 -2.526 -1.419 0.236 -2.554 -1.383 0.236 -25.3 -1.1 29.2 0.3
H18 -0.539 -2.473 -1.902 -0.554 -2.512 -1.878 -10.2 -6.2 10.8 0.3
H19 -1.816 -3.487 -0.971 -1.835 -3.476 -0.973 0.1 -7.4 -0.3 0.0

Sum of the work: 8.4 kcal/mol. Energy above the relaxed shape: 8.3 kcal/mol

CC(=O)NCC(=O)O/N=C/C(F)F

atom x y z x0 y0 z0 Fx Fy Fz work
C1 -3.540 -2.294 -1.714 -3.540 -2.294 -1.714 0.0 -0.4 0.3 0.0
C2 -2.705 -1.918 -0.517 -2.705 -1.918 -0.517 -1.1 -0.8 -0.3 0.0
O3 -2.943 -2.329 0.605 -2.943 -2.329 0.605 0.1 0.0 0.2 0.0
N4 -1.663 -1.084 -0.759 -1.663 -1.084 -0.759 1.6 0.9 2.9 0.0
C5 -0.810 -0.671 0.319 -0.810 -0.671 0.319 -28.8 25.4 35.9 0.0
C6 0.250 0.245 -0.231 0.250 0.245 -0.231 -1.5 0.9 3.4 0.0
O7 0.372 0.572 -1.371 0.372 0.572 -1.371 0.1 0.2 -1.3 0.0
O8 1.058 0.639 0.800 1.058 0.639 0.800 0.4 0.0 -0.4 0.0
N9 2.090 1.493 0.375 2.090 1.493 0.375 -0.6 -0.5 -0.5 0.0
C10 2.804 1.813 1.375 2.804 1.813 1.375 0.4 0.1 0.6 0.0
C11 3.954 2.724 1.100 3.954 2.724 1.100 0.3 0.4 -0.1 0.0
F12 3.816 3.850 1.840 3.816 3.850 1.840 -0.2 0.2 0.1 0.0
F13 5.101 2.123 1.498 5.101 2.123 1.498 0.1 -0.3 -0.1 0.0
H14 -3.546 -3.379 -1.802 -3.546 -3.379 -1.802 -0.1 0.4 -0.1 0.0
H15 -3.178 -1.858 -2.641 -3.178 -1.858 -2.641 0.1 0.1 -0.2 0.0
H16 -4.563 -1.969 -1.537 -4.563 -1.969 -1.537 0.1 -0.1 -0.1 0.0
H17 -1.454 -0.741 -1.680 -1.454 -0.741 -1.680 0.0 0.6 0.3 0.0
H18 -0.331 -1.524 0.803 -0.331 -1.524 0.803 -2.0 1.6 1.8 0.0
H19 -1.427 -0.097 1.174 -1.370 -0.149 1.096 31.4 -28.6 -42.5 3.3
H20 2.626 1.468 2.388 2.626 1.468 2.388 -0.1 0.0 0.0 0.0
H21 4.033 2.991 0.049 4.033 2.991 0.049 -0.1 -0.1 0.0 0.0

Sum of the work: 3.3 kcal/mol. Energy above the relaxed shape: 3.6 kcal/mol

COc1ccc(CN(C)C(=O)C[N+](=O)[O-])cc1

atom x y z x0 y0 z0 Fx Fy Fz work
C1 -4.690 1.097 0.063 -4.690 1.097 0.063 0.0 -0.6 0.1 0.0
O2 -4.183 -0.117 0.584 -4.183 -0.117 0.584 -0.1 0.1 -0.1 0.0
C3 -2.902 -0.437 0.264 -2.902 -0.437 0.264 -0.5 -0.2 0.3 0.0
C4 -2.423 -1.633 0.798 -2.423 -1.633 0.798 1.2 0.3 -0.8 0.0
C5 -1.123 -2.035 0.534 -1.123 -2.035 0.534 -2.1 0.0 0.7 0.0
C6 -0.282 -1.268 -0.270 -0.282 -1.268 -0.270 1.3 -5.2 3.7 0.0
C7 1.136 -1.695 -0.546 1.136 -1.695 -0.546 17.9 -60.4 38.6 0.0
N8 2.103 -0.684 -0.128 2.103 -0.684 -0.128 -3.5 -5.8 2.8 0.0
C9 2.121 -0.377 1.290 2.121 -0.377 1.290 -0.5 0.1 0.8 0.0
C10 2.678 0.089 -1.080 2.678 0.089 -1.080 1.0 -0.5 -2.7 0.0
O11 2.555 -0.099 -2.280 2.555 -0.099 -2.280 0.0 0.1 0.8 0.0
C12 3.569 1.228 -0.604 3.569 1.228 -0.604 -0.6 0.1 0.9 0.0
N13 2.794 2.272 0.139 2.794 2.272 0.139 -0.5 0.1 0.0 0.0
O14 3.382 2.886 1.014 3.382 2.886 1.014 0.0 -0.2 -0.3 0.0
O15 1.635 2.451 -0.199 1.635 2.451 -0.199 0.7 -0.2 0.1 0.0
C16 -0.773 -0.079 -0.801 -0.773 -0.079 -0.801 0.6 -0.1 0.0 0.0
C17 -2.073 0.344 -0.538 -2.073 0.344 -0.538 0.4 0.1 -0.3 0.0
H18 -5.708 1.177 0.428 -5.708 1.177 0.428 0.0 0.0 0.1 0.0
H19 -4.107 1.950 0.415 -4.107 1.950 0.415 0.1 0.4 0.1 0.0
H20 -4.694 1.087 -1.028 -4.694 1.087 -1.028 0.0 0.0 -0.3 0.0
H21 -3.080 -2.223 1.420 -3.080 -2.223 1.420 -0.2 -0.3 0.3 0.0
H22 -0.758 -2.961 0.961 -0.758 -2.961 0.961 0.3 0.4 -0.3 0.0
H23 1.400 -2.802 0.103 1.357 -2.618 -0.005 -17.9 74.6 -44.4 9.6
H24 1.301 -1.864 -1.607 1.301 -1.864 -1.607 1.2 -3.8 1.6 0.0
H25 1.255 0.222 1.580 1.255 0.222 1.580 0.2 -0.1 -0.1 0.0
H26 3.028 0.150 1.569 3.028 0.150 1.569 0.3 0.3 -0.1 0.0
H27 2.095 -1.312 1.846 2.095 -1.312 1.846 0.0 0.1 -0.7 0.0
H28 4.378 0.918 0.049 4.378 0.918 0.049 0.0 0.0 -0.1 0.0
H29 3.962 1.720 -1.487 3.962 1.720 -1.487 0.1 0.1 -0.4 0.0
H30 -0.134 0.536 -1.420 -0.134 0.536 -1.420 0.4 0.5 -0.4 0.0
H31 -2.420 1.275 -0.961 -2.420 1.275 -0.961 0.2 -0.3 0.0 0.0

Sum of the work: 9.6 kcal/mol. Energy above the relaxed shape: 11.9 kcal/mol

CC/N=C/C=C\[SiH3]

atom x y z x0 y0 z0 Fx Fy Fz work
C1 -2.562 -0.298 -0.240 -2.562 -0.298 -0.240 69.3 2.5 39.2 0.0
C2 -1.403 -0.245 -1.222 -1.403 -0.245 -1.222 1.0 -0.2 1.5 0.0
N3 -0.150 -0.119 -0.506 -0.150 -0.119 -0.506 0.7 -0.1 -0.8 0.0
C4 0.736 -1.020 -0.664 0.736 -1.020 -0.664 -0.5 0.4 0.3 0.0
C5 2.012 -0.925 0.048 2.012 -0.925 0.048 0.3 0.3 0.3 0.0
C6 2.301 0.099 0.870 2.301 0.099 0.870 -0.5 -0.2 -0.2 0.0
Si7 1.174 1.544 1.258 1.174 1.544 1.258 0.2 -0.3 0.2 0.0
H8 -2.492 -1.185 0.387 -2.492 -1.185 0.387 1.5 -0.1 1.1 0.0
H9 -3.437 -0.323 -0.730 -3.512 -0.325 -0.772 -73.8 -2.2 -41.7 3.6
H10 -2.549 0.577 0.407 -2.549 0.577 0.407 1.5 -0.3 0.6 0.0
H11 -1.504 0.634 -1.859 -1.504 0.634 -1.859 -0.2 0.2 0.0 0.0
H12 -1.405 -1.131 -1.868 -1.405 -1.131 -1.868 0.1 -0.1 -0.2 0.0
H13 0.572 -1.876 -1.326 0.572 -1.876 -1.326 0.0 -0.1 -0.2 0.0
H14 2.724 -1.725 -0.121 2.724 -1.725 -0.121 0.0 0.0 0.1 0.0
H15 3.272 0.079 1.352 3.272 0.079 1.352 0.2 0.0 0.0 0.0
H16 0.872 2.385 0.087 0.872 2.385 0.087 0.0 0.0 -0.1 0.0
H17 -0.049 1.147 1.979 -0.049 1.147 1.979 0.1 0.2 -0.1 0.0
H18 1.965 2.385 2.193 1.965 2.385 2.193 0.0 -0.1 0.0 0.0

Sum of the work: 3.6 kcal/mol. Energy above the relaxed shape: 3.3 kcal/mol